Enthalpies of isomers (computed, gas phase, 298.15 K)

C5H7NO2 (±0.18 kcal/mol):

isomer: enthalpy above the lowest of these (kcal/mol)
N#C[C@H](O)C[C@H]1CO1: 0.6
N#C[C@H](O)C[C@@H]1CO1: 0.0

C13H18BNO2 (±0.7 kcal/mol):

C#COB(O)[C@H]1CN[C@@]2(C)C[C@H](C#C)C[C@@H]2C1: 74.6
C=C[C@@H](C[C@@H](C=C)B(O)O)c1ccc(N)cc1: 0.0

C8H17BO2SSi (±0.2 kcal/mol):

C=C[C@H](S/C=C\[Si](C)(C)C)B(O)O: 1.7
C=C[C@H](S/C=C/[Si](C)(C)C)B(O)O: 0.0

C17H27NO2S3 (±0.3 kcal/mol):

N[C@H](C#C[C@H]1CCCSC1)[C@@H]1CC[C@H](C[C@H]2COCS[C@@H]2O)S1: 4.0
N[C@H](C#C[C@H]1CCCSC1)[C@H]1CC[C@@H](C[C@@H]2COCS[C@@H]2O)S1: 3.3
N[C@H](C#C[C@H]1CCCSC1)[C@H]1CC[C@H](C[C@H]2COCS[C@H]2O)S1: 0.0